**Enthalpies of isomers (calculated, gas phase, 298.15 K)**

C8H11FOS (±0.9 kJ/mol):

isomer: ΔH relative to the lowest isomer listed (kJ/mol)
C=C/C(F)=C(\C)[C@H]1OCCS1: 0
C=C/C(F)=C(/C)[C@H]1OCCS1: 0

C16H23N3O2S (±1.3 kJ/mol):

c1cc(OCNC[C@H]2CC[C@H]3[C@H]4CCO[C@@H]4S[C@@H]3C2)cnn1: 94
c1cc(OCNC[C@H]2CC[C@@H]3[C@H]4CCO[C@@H]4S[C@H]3C2)cnn1: 57
c1cc(OCNC[C@H]2CC[C@H]3[C@H]4CCO[C@H]4S[C@H]3C2)cnn1: 19
c1cc(OCNC[C@H]2CC[C@@H]3[C@H]4CCO[C@H]4S[C@H]3C2)cnn1: 0

C10H11NO2 (±2 kJ/mol):

C=NOC(=O)CCc1ccccc1: 165
C=NOC(=O)Cc1ccc(C)cc1: 162
CC(=O)O/N=C/Cc1ccccc1: 146
CC(=O)O/N=C/c1ccc(C)cc1: 127
O=C(CO)/N=C/Cc1ccccc1: 66
C=COC(=O)Cc1ccc(N)cc1: 42
O=CCC(=O)NCc1ccccc1: 5
O=CCNC(=O)Cc1ccccc1: 0